**Conformers of C[C@@]12CC[C@H](OC3CCCCC3)C[C@@H]1[C@@H](C(F)(F)F)OCN2 (calculated, gas phase, atoms numbered as in the SMILES, hydrogens last, ±0.4 kJ/mol)**

| conformer | shape | ΔE (kJ/mol) |
| --- | --- | --- |
| 1 | C4-C5-O6-C7 69°; C5-O6-C7-C8 73°; C14-C15-C16-F17 49° | 0.00 |
| 2 | C4-C5-O6-C7 165°; C5-O6-C7-C8 117°; C14-C15-C16-F17 170° | 0.71 |
| 3 | C4-C5-O6-C7 62°; C5-O6-C7-C8 180°; C14-C15-C16-F17 60° | 1.11 |
| 4 | C4-C5-O6-C7 -47°; C5-O6-C7-C8 80°; C14-C15-C16-F17 -179° | 4.63 |
| 5 | C4-C5-O6-C7 76°; C5-O6-C7-C8 131°; C14-C15-C16-F17 49° | 5.40 |